**Computed effects of one substituent (gas phase, 298.15 K, ±2 kJ/mol)**

Bond dissociation enthalpy:

substituent,molecule,product,bond dissociation enthalpy (kJ/mol)
ethynyl,C#CCOC(=O)CON=O,C#C[CH]OC(=O)CON=O + [H],367.9
acetoxy,CC(=O)OCOC(=O)CON=O,CC(=O)O[CH]OC(=O)CON=O + [H],423.8
methoxy,COCOC(=O)CON=O,CO[CH]OC(=O)CON=O + [H],410.9
carboxy,O=NOCC(=O)OCC(=O)O,O=NOCC(=O)O[CH]C(=O)O + [H],404.1
H,COC(=O)CON=O,[CH2]OC(=O)CON=O + [H],418.2
ethyl,CCCOC(=O)CON=O,CC[CH]OC(=O)CON=O + [H],412.7
aminomethyl,NCCOC(=O)CON=O,NC[CH]OC(=O)CON=O + [H],413.5
carbamoyl,NC(=O)COC(=O)CON=O,NC(=O)[CH]OC(=O)CON=O + [H],392.7

substituent,molecule,product,bond dissociation enthalpy (kJ/mol)
ethynyl,C#CCOCS,C#C[CH2] + [O]CS,303.8
methylthio,CSCOCS,[CH2]SC + [O]CS,333.9
hydroxymethyl,OCCOCS,[CH2]CO + [O]CS,366.3
methylsulfonyl,CS(=O)(=O)COCS,[CH2]S(C)(=O)=O + [O]CS,364.4
acetyl,CC(=O)COCS,[CH2]C(C)=O + [O]CS,328.4
trifluoromethyl,FC(F)(F)COCS,[CH2]C(F)(F)F + [O]CS,356.2
fluoro,FCOCS,[CH2]F + [O]CS,392.1
benzyl,SCOCCc1ccccc1,[O]CS + [CH2]Cc1ccccc1,363.1
mercapto,SCOCS,[CH2]S + [O]CS,337.8
methoxy,COCOCS,[CH2]OC + [O]CS,371.7
tert-butyl,CC(C)(C)COCS,[CH2]C(C)(C)C + [O]CS,365.3
methoxycarbonyl,COC(=O)COCS,[CH2]C(=O)OC + [O]CS,334.7
nitro,O=[N+]([O-])COCS,[CH2][N+](=O)[O-] + [O]CS,361.6
H,COCS,[CH3] + [O]CS,351.0
cyano,N#CCOCS,[CH2]C#N + [O]CS,315.2
phenyl,SCOCc1ccccc1,[O]CS + [CH2]c1ccccc1,308.1
carbamoyl,NC(=O)COCS,[CH2]C(N)=O + [O]CS,345.9
hydroxy,OCOCS,[CH2]O + [O]CS,374.2
acetoxy,CC(=O)OCOCS,[CH2]OC(C)=O + [O]CS,375.0
chloro,SCOCCl,[O]CS + [CH2]Cl,360.9
methyl,CCOCS,[CH2]C + [O]CS,360.0
bromo,SCOCBr,[O]CS + [CH2]Br,364.1
vinyl,C=CCOCS,[CH2]C=C + [O]CS,295.2
methoxymethyl,COCCOCS,[CH2]COC + [O]CS,357.8
ethyl,CCCOCS,[CH2]CC + [O]CS,360.4
isopropyl,CC(C)COCS,[CH2]C(C)C + [O]CS,362.7
formyl,O=CCOCS,[CH2]C=O + [O]CS,320.8
aminomethyl,NCCOCS,[CH2]CN + [O]CS,365.2
dimethylamino,CN(C)COCS,[CH2]N(C)C + [O]CS,341.2
carboxy,O=C(O)COCS,[CH2]C(=O)O + [O]CS,333.9
amino,NCOCS,[CH2]N + [O]CS,350.8
cyclopropyl,SCOCC1CC1,[O]CS + [CH2]C1CC1,348.9

Deprotonation enthalpy:

substituent,molecule,product,deprotonation enthalpy (kJ/mol)
ethyl,CCCNC(=O)CC(C)=O,CCCNC(=O)[CH-]C(C)=O,1426.8
carbamoyl,CC(=O)CC(=O)NCC(N)=O,CC(=O)[CH-]C(=O)NCC(N)=O,1388.5
cyano,CC(=O)CC(=O)NCC#N,CC(=O)[CH-]C(=O)NCC#N,1386.5
fluoro,CC(=O)CC(=O)NCF,CC(=O)[CH-]C(=O)NCF,1398.6
ethynyl,C#CCNC(=O)CC(C)=O,C#CCNC(=O)[CH-]C(C)=O,1415.1
cyclopropyl,CC(=O)CC(=O)NCC1CC1,CC(=O)[CH-]C(=O)NCC1CC1,1423.9
isopropyl,CC(=O)CC(=O)NCC(C)C,CC(=O)[CH-]C(=O)NCC(C)C,1424.2
amino,CC(=O)CC(=O)NCN,CC(=O)[CH-]C(=O)NCN,1413.5
methylsulfonyl,CC(=O)CC(=O)NCS(C)(=O)=O,CC(=O)[CH-]C(=O)NCS(C)(=O)=O,1370.9
2-hydroxyethyl,CC(=O)CC(=O)NCCCO,CC(=O)[CH-]C(=O)NCCCO,1396.1
methyl,CCNC(=O)CC(C)=O,CCNC(=O)[CH-]C(C)=O,1427.5
bromo,CC(=O)CC(=O)NCBr,CC(=O)[CH-]C(=O)NCBr,1382.1
hydroxy,CC(=O)CC(=O)NCO,CC(=O)[CH-]C(=O)NCO,1403.3
methoxycarbonyl,COC(=O)CNC(=O)CC(C)=O,COC(=O)CNC(=O)[CH-]C(C)=O,1420.5
hydroxymethyl,CC(=O)CC(=O)NCCO,CC(=O)[CH-]C(=O)NCCO,1393.6
carboxy,CC(=O)CC(=O)NCC(=O)O,CC(=O)[CH-]C(=O)NCC(=O)O,1355.5
dimethylamino,CC(=O)CC(=O)NCN(C)C,CC(=O)[CH-]C(=O)NCN(C)C,1414.9
aminomethyl,CC(=O)CC(=O)NCCN,CC(=O)[CH-]C(=O)NCCN,1412.4
2-thienyl,CC(=O)CC(=O)NCc1cccs1,CC(=O)[CH-]C(=O)NCc1cccs1,1413.6
nitro,CC(=O)CC(=O)NC[N+](=O)[O-],CC(=O)[CH-]C(=O)NC[N+](=O)[O-],1379.6
benzyl,CC(=O)CC(=O)NCCc1ccccc1,CC(=O)[CH-]C(=O)NCCc1ccccc1,1416.8
formyl,CC(=O)CC(=O)NCC=O,CC(=O)[CH-]C(=O)NCC=O,1397.4
4-cyanophenyl,CC(=O)CC(=O)NCc1ccc(C#N)cc1,CC(=O)[CH-]C(=O)NCc1ccc(C#N)cc1,1388.9
trifluoromethyl,CC(=O)CC(=O)NCC(F)(F)F,CC(=O)[CH-]C(=O)NCC(F)(F)F,1396.9
mercapto,CC(=O)CC(=O)NCS,CC(=O)[CH-]C(=O)NCS,1403.0
methylthio,CSCNC(=O)CC(C)=O,CSCNC(=O)[CH-]C(C)=O,1404.2
vinyl,C=CCNC(=O)CC(C)=O,C=CCNC(=O)[CH-]C(C)=O,1420.6
phenyl,CC(=O)CC(=O)NCc1ccccc1,CC(=O)[CH-]C(=O)NCc1ccccc1,1414.4
H,CNC(=O)CC(C)=O,CNC(=O)[CH-]C(C)=O,1429.5
methoxy,COCNC(=O)CC(C)=O,COCNC(=O)[CH-]C(C)=O,1408.6
tert-butyl,CC(=O)CC(=O)NCC(C)(C)C,CC(=O)[CH-]C(=O)NCC(C)(C)C,1420.1
acetyl,CC(=O)CNC(=O)CC(C)=O,CC(=O)[CH-]C(=O)NCC(C)=O,1397.0
chloro,CC(=O)CC(=O)NCCl,CC(=O)[CH-]C(=O)NCCl,1388.9